Bond dissociation enthalpies, calculated (gas phase, 298.15 K, from a machine-learned potential, ±0.019 eV):

**OCCC=S**

| bond | radicals formed | bond dissociation enthalpy (eV) |
| --- | --- | --- |
| C-O | [OH] + [CH2]CC=S | 4.082 |
| C-C | [CH2]O + [CH2]C=S | 2.892 |
| C-C | [CH2]CO + [CH]=S | 3.682 |
| O-H | [O]CCC=S + [H] | 4.565 |
| C-H | O[CH]CC=S + [H] | 3.992 |
| C-H | OC[CH]C=S + [H] | 3.497 |
| C-H | OCC[C]=S + [H] | 3.886 |

**S=CBr**

| bond | radicals formed | bond dissociation enthalpy (eV) |
| --- | --- | --- |
| C-Br | [CH]=S + [Br] | 2.810 |
| C-H | S=[C]Br + [H] | 3.979 |

**S=CC1CCC1**

| bond | radicals formed | bond dissociation enthalpy (eV) |
| --- | --- | --- |
| C-C | [CH]=S + [CH]1CCC1 | 3.748 |
| C-H | S=[C]C1CCC1 + [H] | 3.932 |
| C-H | S=C[C]1CCC1 + [H] | 3.333 |
| C-H | S=CC1[CH]CC1 + [H] | 4.347 |
| C-H | S=CC1C[CH]C1 + [H] | 4.350 |

**S=CCc1ccccc1**

| bond | radicals formed | bond dissociation enthalpy (eV) |
| --- | --- | --- |
| C-C | [CH]=S + [CH2]c1ccccc1 | 3.156 |
| C-C | [CH2]C=S + [c]1ccccc1 | 3.597 |
| C-H | S=[C]Cc1ccccc1 + [H] | 4.013 |
| C-H | S=C[CH]c1ccccc1 + [H] | 3.187 |
| C-H | S=CCc1[c]cccc1 + [H] | 4.885 |
| C-H | S=CCc1c[c]ccc1 + [H] | 4.886 |
| C-H | S=CCc1cc[c]cc1 + [H] | 4.900 |

**S=CCl**

| bond | radicals formed | bond dissociation enthalpy (eV) |
| --- | --- | --- |
| C-Cl | [CH]=S + [Cl] | 3.446 |
| C-H | S=[C]Cl + [H] | 4.028 |

**S=COc1ccccc1**

| bond | radicals formed | bond dissociation enthalpy (eV) |
| --- | --- | --- |
| C-O | [CH]=S + [O]c1ccccc1 | 3.086 |
| C-O | [O]C=S + [c]1ccccc1 | 3.354 |
| C-H | S=[C]Oc1ccccc1 + [H] | 4.131 |
| C-H | S=COc1[c]cccc1 + [H] | 4.979 |
| C-H | S=COc1c[c]ccc1 + [H] | 4.902 |
| C-H | S=COc1cc[c]cc1 + [H] | 4.918 |

**S=Cc1ccccc1**

| bond | radicals formed | bond dissociation enthalpy (eV) |
| --- | --- | --- |
| C-C | [CH]=S + [c]1ccccc1 | 4.426 |
| C-H | S=[C]c1ccccc1 + [H] | 4.000 |
| C-H | S=Cc1[c]cccc1 + [H] | 4.911 |
| C-H | S=Cc1c[c]ccc1 + [H] | 4.892 |
| C-H | S=Cc1cc[c]cc1 + [H] | 4.894 |

**S=Cc1ccco1**

| bond | radicals formed | bond dissociation enthalpy (eV) |
| --- | --- | --- |
| C-C | [CH]=S + [c]1ccco1 | 4.835 |
| C-H | S=[C]c1ccco1 + [H] | 3.962 |
| C-H | S=Cc1[c]cco1 + [H] | 5.233 |
| C-H | S=Cc1c[c]co1 + [H] | 5.214 |
| C-H | S=Cc1cc[c]o1 + [H] | 5.180 |